Calculated reaction enthalpies from bond strengths (isolated molecules, 298.15 K, bond dissociation enthalpies in kcal/mol, machine-learned potential, ±0.5 kcal/mol):

C=CCC=NCSC + hydrogen fluoride, F → CSCN=CCF + ethylene, C=C: ΔH 15.9 kcal/mol
  broken: C-C in C=CCC=NCSC 88.8, F-H in hydrogen fluoride, F 136.3
  formed: C-F in CSCN=CCF 98.7, C-H in ethylene, C=C 110.5

CC(=O)C1COOO1 + hydrogen fluoride, F → fluoromethane, CF + O=CC1COOO1: ΔH 22.7 kcal/mol
  broken: C-C in CC(=O)C1COOO1 87.4, F-H in hydrogen fluoride, F 136.3
  formed: C-F in fluoromethane, CF 110.3, C-H in O=CC1COOO1 90.7

NCCC(N)=O + hydrogen, [H][H] → acetamide, CC(N)=O + methylamine, CN: ΔH -5.7 kcal/mol
  broken: C-C in NCCC(N)=O 81.4, H-H in hydrogen, [H][H] 104.1
  formed: C-H in acetamide, CC(N)=O 98.5, C-H in methylamine, CN 92.7